Relaxed molecules, calculated positions (Å). Atoms in no particular order

H1: at (-3.457, 0.171, -0.117)
H2: at (2.048, -1.549, 1.938)
N3: at (-2.889, 0.318, 0.699)
H4: at (0.742, 2.225, -0.828)
H5: at (0.862, -2.203, 0.772)
C6: at (-0.893, -0.070, -0.614)
H7: at (-0.961, 0.833, 1.288)
H8: at (0.924, -0.777, -1.493)
O9: at (1.297, 1.452, -2.608)
C10: at (0.920, 1.345, -1.468)
C11: at (0.604, 0.015, -0.814)
C12: at (-1.524, 0.400, 0.471)
H13: at (2.507, -1.870, 0.250)
C14: at (1.708, -1.529, 0.908)
H15: at (-1.464, -0.486, -1.435)
H16: at (-3.262, 1.029, 1.302)
O17: at (1.524, 0.828, 1.231)
C18: at (1.315, -0.132, 0.519)

Bonds of each atom but hydrogen, with their lengths:
N3: H1 1.005, C12 1.386, H16 1.004
C6: C11 1.513, C12 1.340, H15 1.083
O9: C10 1.205
C10: H4 1.103, O9 1.205, C11 1.515
C11: C6 1.513, H8 1.091, C10 1.515, C18 1.518
C12: N3 1.386, C6 1.340, H7 1.083
C14: H2 1.085, H5 1.090, H13 1.090, C18 1.502
O17: C18 1.213
C18: C11 1.518, C14 1.502, O17 1.213

Double bonds: C6=C12, O9=C10, O17=C18

SMILES: CC(=O)[C@H](C=O)/C=C/N

Atoms in the order of the SMILES: C14, C18, O17, C11, C10, O9, C6, C12, N3


C1: at (2.053, -0.118, -1.004)
H2: at (-3.048, 1.610, 0.891)
N3: at (-0.812, 1.637, 2.286)
H4: at (-1.859, -0.711, -1.671)
H5: at (-4.101, 0.123, -1.387)
H6: at (-0.776, 2.367, 0.307)
H7: at (-2.483, -0.027, 1.173)
C8: at (-0.913, 1.403, 0.802)
C9: at (1.059, 0.770, -0.612)
H10: at (1.405, -2.638, 1.176)
O11: at (-0.820, 2.802, 2.584)
O12: at (3.246, -3.348, -0.160)
H13: at (2.744, 0.116, -1.797)
H14: at (-2.334, 1.608, -2.082)
H15: at (0.972, 1.727, -1.109)
C16: at (1.288, -1.684, 0.687)
Si17: at (-2.669, 0.442, -1.239)
C18: at (-2.323, 0.863, 0.561)
C19: at (0.297, -0.789, 1.060)
C20: at (2.145, -1.332, -0.344)
N21: at (3.192, -2.279, -0.749)
H22: at (-0.376, -1.044, 1.866)
O23: at (3.944, -1.940, -1.651)
C24: at (0.172, 0.441, 0.410)

Bonds of each atom but hydrogen, with their lengths:
C1: C9 1.389, H13 1.078, C20 1.385
N3: C8 1.506, O11 1.203
C8: N3 1.506, H6 1.092, C18 1.529, C24 1.502
C9: C1 1.389, H15 1.082, C24 1.393
O11: N3 1.203
O12: N21 1.222
C16: H10 1.078, C19 1.386, C20 1.386
Si17: H4 1.474, H5 1.475, H14 1.477, C18 1.881
C18: H2 1.092, H7 1.092, C8 1.529, Si17 1.881
C19: C16 1.386, H22 1.081, C24 1.397
C20: C1 1.385, C16 1.386, N21 1.469
N21: O12 1.222, C20 1.469, O23 1.222
O23: N21 1.222
C24: C8 1.502, C9 1.393, C19 1.397

Double bonds: N3=O11, N21=O23
Aromatic bonds: C1:C9, C1:C20, C9:C24, C16:C19, C16:C20, C19:C24

SMILES: O=N[C@H](C[SiH3])c1ccc([N+](=O)[O-])cc1

Atoms in the order of the SMILES: O11, N3, C8, C18, Si17, C24, C9, C1, C20, N21, O23, O12, C16, C19